Bond dissociation enthalpies (calculated, isolated molecules, 298.15 K, ±2 kJ/mol)

COC(=O)C1CC(=O)N([N+](=O)[O-])C1:

bond: radicals formed; bond dissociation enthalpy (kJ/mol)
- C-O: [CH3] + [O]C(=O)C1CC(=O)N([N+](=O)[O-])C1; 376.1
- C-O: C[O] + O=[C]C1CC(=O)N([N+](=O)[O-])C1; 426.8
- C-C: CO[C]=O + O=C1C[CH]CN1[N+](=O)[O-]; 380.0
- C-H: [CH2]OC(=O)C1CC(=O)N([N+](=O)[O-])C1 + [H]; 419.2
- C-H: COC(=O)[C]1CC(=O)N([N+](=O)[O-])C1 + [H]; 383.4
- C-H: COC(=O)C1[CH]C(=O)N([N+](=O)[O-])C1 + [H]; 399.3
- C-H: COC(=O)C1[CH]N([N+](=O)[O-])C(=O)C1 + [H]; 399.6
- N-N: COC(=O)C1C[N]C(=O)C1 + O=[N+][O-]; 191.2

COC(=O)C1CNC(=O)C1:

- C-O: [CH3] + [O]C(=O)C1CNC(=O)C1; 369.8
- C-O: C[O] + O=[C]C1CNC(=O)C1; 423.0
- C-C: CO[C]=O + O=C1C[CH]CN1; 379.0
- C-H: [CH2]OC(=O)C1CNC(=O)C1 + [H]; 417.3
- C-H: COC(=O)[C]1CNC(=O)C1 + [H]; 377.2
- C-H: COC(=O)C1[CH]NC(=O)C1 + [H]; 388.3
- N-H: COC(=O)C1C[N]C(=O)C1 + [H]; 450.9
- C-H: COC(=O)C1[CH]C(=O)NC1 + [H]; 402.4

COC(=O)N1CC(Br)CC1=O:

- C-O: [CH3] + [O]C(=O)N1CC(Br)CC1=O; 367.1
- C-O: C[O] + O=[C]N1CC(Br)CC1=O; 414.6
- C-N: CO[C]=O + O=C1CC(Br)C[N]1; 424.5
- C-Br: COC(=O)N1C[CH]CC1=O + [Br]; 284.2
- C-H: [CH2]OC(=O)N1CC(Br)CC1=O + [H]; 418.5
- C-H: COC(=O)N1[CH]C(Br)CC1=O + [H]; 381.9
- C-H: COC(=O)N1C[C](Br)CC1=O + [H]; 407.2
- C-H: COC(=O)N1CC(Br)[CH]C1=O + [H]; 391.9

COC(=O)N1CC(C#N)CC1=O:

- C-O: [CH3] + N#CC1CC(=O)N(C([O])=O)C1; 369.3
- C-O: C[O] + N#CC1CC(=O)N([C]=O)C1; 416.0
- C-N: CO[C]=O + N#CC1C[N]C(=O)C1; 422.9
- C-C: COC(=O)N1C[CH]CC1=O + [C]#N; 484.4
- C-H: [CH2]OC(=O)N1CC(C#N)CC1=O + [H]; 419.3
- C-H: COC(=O)N1[CH]C(C#N)CC1=O + [H]; 403.0
- C-H: COC(=O)N1C[C](C#N)CC1=O + [H]; 376.3
- C-H: COC(=O)N1CC(C#N)[CH]C1=O + [H]; 405.5